# Computed enthalpies of isomers (isolated molecules, 298.15 K)

## C8H6N4O2S2 (±0.03 eV)

isomer                            relative enthalpy (eV)
C=Cn1c(Sc2cncs2)cnc1[N+](=O)[O-]  0.000
C=CO[C@@](S)(C#Cc1nnno1)SCC#N     1.579

## C12H12N2 (±0.01 eV)

isomer                            relative enthalpy (eV)
C=CC[C@@H]1N[C@H]1c1ccc(C#N)cc1   0.000
C=CC[C@@H]1N[C@@H]1c1ccc(C#N)cc1  0.004

## C8H11Br2N (±0.009 eV)

isomer                          relative enthalpy (eV)
C[C@@H]1CC[C@@H](C#N)CC1(Br)Br  0.000
C[C@@H]1CC[C@H](C#N)CC1(Br)Br   0.101

## C9H12O2 (±0.009 eV)

isomer              relative enthalpy (eV)
CC#CCC(=O)/C=C/CCO  0.000
CC#CCC(=O)/C=C\CCO  0.040

## C14H21N3O3S (±0.04 eV)

isomer                                                  relative enthalpy (eV)
CC(=O)N[C@@H]1C[C@@]2(C(=O)NC3(C(N)=O)CC3)CCC[C@H]2S1   0.000
CC(C)[C@@]1(S(N)(=O)=O)CCN[C@@H]1C(=O)Nc1ccccc1         0.829
CC(=O)N[C@@H]1CC[C@H](S(=O)(=O)Nc2ccccc2)CCN1           0.976
COC(=O)c1nc2c(n1C(C)C)OC[C@@H]1NCC[C@]21SC              1.465
CN[C@@]1(Cc2ccccc2)CN[C@@](C(C)=O)(S(N)(=O)=O)C1        1.520
O=C([C@@H](O)Cn1cncc1O)[C@@H]1CCCS[C@@H]2CCN[C@H]21     1.623
CO[C@@H](C)OC[C@@H](c1c[nH]cn1)[C@]1(C#N)CO[C@H](SC)C1  2.460
CC[C@@H]1SCNC[C@@]1(C=O)[C@@H](O)c1ccnnc1CCO            3.060

## C5H9ClFNO3S (±0.02 eV)

isomer                                  relative enthalpy (eV)
CS(=O)(=O)[C@@H](CCl)C(=O)NCF           0.000
CS(=O)(=O)[C@@H](CF)C(=O)NCCl           0.036
NS(=O)(=O)[C@@H]1CC[C@@H](F)O[C@@H]1Cl  0.094